Bond lengths and angles (calculated, isolated molecules, atoms numbered as in the SMILES, hydrogens last)

**C#Cc1cc(CC)no1**

bond: length (Å)
C1#C2: 1.205
C2-C3: 1.416
C3:C4: 1.358
C4:C5: 1.422
C5-C6: 1.492
C6-C7: 1.526
C5:N8: 1.310
N8:O9: 1.390
O9:C3: 1.349

angle: value (degrees)
C1-C2-C3: 179.4
C2-C3-C4: 132.4
C2-C3-O9: 117.5
C4-C3-O9: 110.1
C3-C4-C5: 103.8
C4-C5-C6: 128.5
C4-C5-N8: 111.2
C6-C5-N8: 120.3
C5-C6-C7: 111.9
C5-N8-O9: 106.5
N8-O9-C3: 108.4

**C#Cc1cc(Cc2ccccc2)no1**

bond: length (Å)
C1#C2: 1.206
C2-C3: 1.415
C3:C4: 1.357
C4:C5: 1.421
C5-C6: 1.493
C6-C7: 1.510
C7:C8: 1.392
C8:C9: 1.392
C9:C10: 1.389
C10:C11: 1.392
C11:C12: 1.389
C5:N13: 1.310
N13:O14: 1.389
O14:C3: 1.351
C12:C7: 1.396

angle: value (degrees)
C1-C2-C3: 179.6
C2-C3-C4: 132.5
C2-C3-O14: 117.4
C4-C3-O14: 110.2
C3-C4-C5: 103.7
C4-C5-C6: 128.5
C4-C5-N13: 111.4
C6-C5-N13: 120.1
C5-C6-C7: 112.3
C6-C7-C8: 120.8
C6-C7-C12: 120.2
C8-C7-C12: 119.0
C7-C8-C9: 120.6
C8-C9-C10: 120.1

**C#Cc1cc(Cc2ccccc2)on1**

bond: length (Å)
C1#C2: 1.205
C2-C3: 1.424
C3:C4: 1.424
C4:C5: 1.354
C5-C6: 1.490
C6-C7: 1.505
C7:C8: 1.393
C8:C9: 1.391
C9:C10: 1.390
C10:C11: 1.391
C11:C12: 1.390
C5:O13: 1.347
O13:N14: 1.388
N14:C3: 1.316
C12:C7: 1.394

angle: value (degrees)
C1-C2-C3: 177.6
C2-C3-C4: 127.5
C2-C3-N14: 120.6
C4-C3-N14: 112.0
C3-C4-C5: 103.5
C4-C5-C6: 133.6
C4-C5-O13: 109.9
C6-C5-O13: 116.6
C5-C6-C7: 111.6
C6-C7-C8: 120.5
C6-C7-C12: 120.4
C8-C7-C12: 119.0
C7-C8-C9: 120.6
C8-C9-C10: 120.1

**C#Cc1cc(F)on1**

bond: length (Å)
C1#C2: 1.204
C2-C3: 1.423
C3:C4: 1.424
C4:C5: 1.348
C5-F6: 1.303
C5:O7: 1.325
O7:N8: 1.399
N8:C3: 1.318

angle: value (degrees)
C1-C2-C3: 178.0
C2-C3-C4: 127.3
C2-C3-N8: 120.1
C4-C3-N8: 112.6
C3-C4-C5: 101.5
C4-C5-F6: 131.8
C4-C5-O7: 113.1
F6-C5-O7: 115.2
C5-O7-N8: 107.8
O7-N8-C3: 105.1

**C#Cc1cc(N(C)C)no1**

bond: length (Å)
C1#C2: 1.206
C2-C3: 1.416
C3:C4: 1.356
C4:C5: 1.428
C5-N6: 1.375
N6-C7: 1.450
N6-C8: 1.452
C5:N9: 1.318
N9:O10: 1.397
O10:C3: 1.345

angle: value (degrees)
C1-C2-C3: 179.5
C2-C3-C4: 131.7
C2-C3-O10: 117.5
C4-C3-O10: 110.7
C3-C4-C5: 103.4
C4-C5-N6: 127.3
C4-C5-N9: 111.4
N6-C5-N9: 121.2
C5-N6-C7: 116.2
C5-N6-C8: 115.3
C7-N6-C8: 114.3
C5-N9-O10: 105.9
N9-O10-C3: 108.5

**C#Cc1cc(N(C)C)on1**

bond: length (Å)
C1#C2: 1.205
C2-C3: 1.425
C3:C4: 1.419
C4:C5: 1.366
C5-N6: 1.363
N6-C7: 1.455
N6-C8: 1.449
C5:O9: 1.343
O9:N10: 1.403
N10:C3: 1.315

angle: value (degrees)
C1-C2-C3: 177.8
C2-C3-C4: 127.0
C2-C3-N10: 120.0
C4-C3-N10: 112.9
C3-C4-C5: 103.0
C4-C5-N6: 132.9
C4-C5-O9: 110.2
N6-C5-O9: 116.9
C5-N6-C7: 117.3
C5-N6-C8: 114.9
C7-N6-C8: 115.2
C5-O9-N10: 109.3
O9-N10-C3: 104.6